**Reaction enthalpies from bond strengths (calculated, isolated molecules, 298.15 K, bond dissociation enthalpies in kcal/mol, machine-learned potential, ±0.6 kcal/mol)**

NC(C(=O)NCC(=O)O)c1ccccc1 + OO (hydrogen peroxide) -> NC(C(=O)NCO)c1ccccc1 + O=C(O)O
Broken: C-C in NC(C(=O)NCC(=O)O)c1ccccc1 85.3, O-O in OO (hydrogen peroxide) 50.1
Formed: C-O in NC(C(=O)NCO)c1ccccc1 92.4, C-O in O=C(O)O 111.2
ΔH = 135.4 - 203.6 = -68.2 kcal/mol